## Electron affinities of radicals (computed, isolated molecules, 298.15 K, ±0.5 kcal/mol)

radical	anion	electron affinity (kcal/mol)
[C]#CCC=NCN	[C-]#CCC=NCN	73.2
C#CCC=NC[NH]	C#CCC=NC[NH-]	25.8
[C]#CCC=NCN(C)C	[C-]#CCC=NCN(C)C	72.7
[C]#CCCN=CCC(=O)O	[C-]#CCCN=CCC(=O)O	81.7
C#CCCN=C[CH]C(=O)O	C#CCCN=C[CH-]C(=O)O	61.7
C#CCCN=CCC([O])=O	C#CCCN=CCC(=O)[O-]	86.0
[C]#CCN=C	[C-]#CCN=C	69.6
[C]#CCN=CCC#N	[C-]#CCN=CCC#N	80.8
C#CCN=C[CH]C#N	C#CCN=C[CH-]C#N	58.8
[C]#CCN=CCCl	[C-]#CCN=CCCl	76.5
[C]#CCN=CCN	[C-]#CCN=CCN	73.1
C#CCN=CC[NH]	C#CCN=CC[NH-]	27.8
[C]#CCN=CCOC	[C-]#CCN=CCOC	76.8